Computed enthalpies of homolysis of CC(CN)CO (gas phase, 298.15 K, machine-learned potential, ±0.4 kcal/mol)

bond: radicals formed | enthalpy of homolysis (kcal/mol)
C-C: [CH3] + NC[CH]CO | 90.7
C-C: C[CH]CO + [CH2]N | 84.1
C-N: [CH2]C(C)CO + [NH2] | 88.4
C-C: C[CH]CN + [CH2]O | 88.6
C-O: [CH2]C(C)CN + [OH] | 97.2
C-H: [CH2]C(CN)CO + [H] | 101.6
C-H: C[C](CN)CO + [H] | 98.9
C-H: CC([CH]N)CO + [H] | 92.8
N-H: CC(C[NH])CO + [H] | 100.3
C-H: CC([CH]O)CN + [H] | 92.9
O-H: CC(CN)C[O] + [H] | 106.8